Conformers of O/N=C/c1cc(Oc2nn[nH]n2)cc2ncccc12 (computed, isolated molecules, atoms numbered as in the SMILES, hydrogens last, ±0.4 kJ/mol)

conformer: shape | relative energy (kJ/mol)
1: H20-O1-N2-C3 180°; N2-C3-C4-C5 177°; C5-C6-O7-C8 54°; C6-O7-C8-N9 11° | 0.00
2: H20-O1-N2-C3 -179°; N2-C3-C4-C5 -179°; C5-C6-O7-C8 162°; C6-O7-C8-N9 -52° | 0.33
3: H20-O1-N2-C3 179°; N2-C3-C4-C5 180°; C5-C6-O7-C8 60°; C6-O7-C8-N9 -172° | 0.93
4: H20-O1-N2-C3 -180°; N2-C3-C4-C5 -178°; C5-C6-O7-C8 -158°; C6-O7-C8-N9 -161° | 0.97
5: H20-O1-N2-C3 -179°; N2-C3-C4-C5 18°; C5-C6-O7-C8 -56°; C6-O7-C8-N9 166° | 3.76